**Bond dissociation enthalpy by substituent, calculated (isolated molecules, 298.15 K, ±1.9 kJ/mol)**

substituent	molecule	product	bond dissociation enthalpy (kJ/mol)
carbamoyl	CC(=O)C(=O)CC(N)=O	[CH3] + NC(=O)CC(=O)[C]=O	349.9
isopropenyl	C=C(C)CC(=O)C(C)=O	C=C(C)CC(=O)[C]=O + [CH3]	351.8
ethynyl	C#CCC(=O)C(C)=O	C#CCC(=O)[C]=O + [CH3]	352.5
4-methoxyphenyl	COc1ccc(CC(=O)C(C)=O)cc1	COc1ccc(CC(=O)[C]=O)cc1 + [CH3]	353.0
vinyl	C=CCC(=O)C(C)=O	C=CCC(=O)[C]=O + [CH3]	353.4
2-thienyl	CC(=O)C(=O)Cc1cccs1	[CH3] + O=[C]C(=O)Cc1cccs1	353.6
2-furyl	CC(=O)C(=O)Cc1ccco1	[CH3] + O=[C]C(=O)Cc1ccco1	353.6
amino	CC(=O)C(=O)CN	[CH3] + NCC(=O)[C]=O	353.9
methylsulfinyl	CC(=O)C(=O)CS(C)=O	[CH3] + CS(=O)CC(=O)[C]=O	354.6
2-oxopropyl	CC(=O)CCC(=O)C(C)=O	CC(=O)CCC(=O)[C]=O + [CH3]	357.2
difluoromethyl	CC(=O)C(=O)CC(F)F	[CH3] + O=[C]C(=O)CC(F)F	359.1
trifluoromethyl	CC(=O)C(=O)CC(F)(F)F	[CH3] + O=[C]C(=O)CC(F)(F)F	362.3